## Vibrations (computed, isolated molecules, harmonic)

### NC(=O)[C@]12CN[C@H]1CC[C@H]2C(F)(F)F, C8H11F3N2O

Harmonic vibrations (cm^-1): 33, 49, 68, 125, 172, 184, 223, 268, 297, 324, 338, 386, 393, 440, 500, 516, 550, 579, 612, 638, 653, 704, 727, 759, 850, 862, 900, 944, 957, 984, 1010, 1022, 1044, 1068, 1092, 1105, 1124, 1140, 1160, 1193, 1206, 1227, 1240, 1271, 1302, 1314, 1334, 1346, 1355, 1374, 1388, 1404, 1429, 1481, 1504, 1529, 1632, 1757, 3035, 3053, 3067, 3080, 3082, 3114, 3116, 3136, 3550, 3591, 3723
Zero-point energy: 123.8 kcal/mol
Entropy at 298.15 K (vibrations below 60 cm^-1 counted as 60): 462.2 J/(mol K)
Rotational constants (GHz): 0.892, 0.683, 0.548

### NC(=O)[C@]12CN[C@H]1CC[C@@H]2C(F)(F)F, C8H11F3N2O

Harmonic vibrations (cm^-1): 57, 77, 87, 141, 153, 198, 219, 262, 286, 333, 353, 386, 420, 448, 495, 536, 544, 567, 620, 646, 662, 711, 748, 804, 817, 850, 895, 924, 948, 959, 1007, 1018, 1050, 1058, 1072, 1103, 1124, 1141, 1153, 1179, 1199, 1218, 1237, 1248, 1284, 1302, 1318, 1340, 1350, 1363, 1385, 1399, 1419, 1486, 1503, 1526, 1636, 1762, 3051, 3063, 3077, 3082, 3088, 3117, 3120, 3134, 3554, 3589, 3719
Zero-point energy: 123.8 kcal/mol
Entropy at 298.15 K (vibrations below 60 cm^-1 counted as 60): 456.7 J/(mol K)
Rotational constants (GHz): 0.953, 0.727, 0.538

### NC(=O)[C@]12CN[C@@H]1CC[C@@H]2C(F)(F)F, C8H11F3N2O

Harmonic vibrations (cm^-1): 48, 76, 118, 145, 187, 208, 271, 290, 327, 346, 362, 407, 453, 474, 505, 534, 550, 588, 614, 677, 694, 700, 738, 772, 809, 881, 890, 900, 920, 981, 990, 1022, 1027, 1058, 1092, 1120, 1141, 1147, 1184, 1205, 1214, 1233, 1240, 1257, 1277, 1309, 1317, 1325, 1333, 1348, 1406, 1439, 1458, 1491, 1510, 1520, 1610, 1757, 2971, 3045, 3075, 3080, 3088, 3129, 3140, 3159, 3522, 3524, 3687
Zero-point energy: 124.2 kcal/mol
Entropy at 298.15 K (vibrations below 60 cm^-1 counted as 60): 447.0 J/(mol K)
Rotational constants (GHz): 1.147, 0.575, 0.540

### NC(=O)[C@]12CNC[C@H]1[C@H](NS(=O)(=O)[C@H]1C[C@H]3NCCC[C@H]3CS1)O2, C14H24N4O4S2

Harmonic vibrations (cm^-1): 17, 28, 33, 52, 62, 75, 101, 125, 131, 151, 156, 193, 210, 220, 233, 253, 276, 290, 311, 323, 336, 338, 362, 394, 406, 420, 432, 443, 449, 477, 510, 524, 540, 557, 622, 633, 642, 646, 680, 694, 699, 730, 740, 761, 763, 781, 820, 842, 868, 886, 888, 892, 914, 917, 936, 958, 972, 972, 984, 995, 1012, 1032, 1038, 1047, 1056, 1066, 1082, 1091, 1106, 1126, 1141, 1142, 1148, 1170, 1179, 1182, 1184, 1199, 1201, 1220, 1225, 1234, 1249, 1255, 1281, 1288, 1303, 1317, 1326, 1330, 1334, 1339, 1346, 1352, 1371, 1375, 1381, 1385, 1395, 1407, 1416, 1426, 1466, 1476, 1477, 1485, 1486, 1491, 1500, 1501, 1507, 1518, 1612, 1758, 2948, 3014, 3039, 3043, 3050, 3054, 3056, 3062, 3070, 3070, 3088, 3092, 3096, 3108, 3116, 3119, 3120, 3122, 3136, 3512, 3512, 3536, 3569, 3716
Zero-point energy: 253.0 kcal/mol
Entropy at 298.15 K (vibrations below 60 cm^-1 counted as 60): 647.5 J/(mol K)
Rotational constants (GHz): 0.565, 0.099, 0.094

### NC(=O)[C@]12CNC[C@H]1[C@H](NS(=O)(=O)[C@H]1C[C@H]3NCCC[C@@H]3CS1)O2, C14H24N4O4S2

Harmonic vibrations (cm^-1): 15, 19, 37, 49, 57, 85, 100, 135, 144, 162, 167, 194, 228, 238, 248, 262, 279, 314, 324, 329, 337, 349, 354, 359, 385, 391, 421, 433, 470, 478, 500, 523, 532, 565, 575, 625, 642, 648, 671, 687, 721, 726, 733, 757, 762, 824, 840, 850, 860, 885, 887, 895, 904, 932, 936, 940, 961, 964, 984, 1011, 1016, 1022, 1049, 1058, 1082, 1097, 1100, 1112, 1123, 1128, 1140, 1144, 1151, 1159, 1174, 1183, 1191, 1198, 1204, 1207, 1236, 1256, 1260, 1263, 1274, 1297, 1300, 1314, 1323, 1332, 1338, 1348, 1367, 1374, 1379, 1385, 1386, 1392, 1398, 1411, 1414, 1426, 1466, 1474, 1481, 1485, 1489, 1495, 1501, 1502, 1510, 1526, 1603, 1757, 2920, 2962, 3021, 3040, 3046, 3052, 3052, 3065, 3067, 3072, 3090, 3094, 3098, 3101, 3114, 3116, 3119, 3132, 3141, 3363, 3500, 3512, 3589, 3734
Zero-point energy: 253.0 kcal/mol
Entropy at 298.15 K (vibrations below 60 cm^-1 counted as 60): 640.7 J/(mol K)
Rotational constants (GHz): 0.291, 0.188, 0.162

### NC(=O)[C@]12CNC[C@H]1[C@H](NS(=O)(=O)[C@@H]1C[C@@H]3NCCC[C@@H]3CS1)O2, C14H24N4O4S2

Harmonic vibrations (cm^-1): 3, 23, 27, 43, 56, 60, 99, 120, 134, 149, 166, 197, 208, 218, 230, 252, 274, 286, 302, 328, 334, 349, 353, 378, 405, 407, 432, 448, 454, 479, 513, 524, 545, 555, 616, 622, 633, 640, 665, 674, 695, 724, 738, 756, 758, 780, 812, 842, 867, 882, 887, 892, 914, 919, 935, 959, 968, 974, 984, 996, 1013, 1032, 1044, 1047, 1058, 1065, 1082, 1098, 1110, 1127, 1141, 1144, 1155, 1169, 1178, 1181, 1182, 1198, 1202, 1218, 1225, 1236, 1248, 1252, 1279, 1286, 1302, 1315, 1323, 1328, 1330, 1338, 1346, 1354, 1374, 1376, 1381, 1394, 1398, 1406, 1414, 1424, 1473, 1476, 1482, 1485, 1486, 1491, 1500, 1501, 1508, 1517, 1605, 1763, 2940, 3012, 3041, 3043, 3048, 3053, 3056, 3060, 3069, 3070, 3082, 3087, 3095, 3101, 3114, 3118, 3118, 3122, 3135, 3511, 3528, 3536, 3581, 3722
Zero-point energy: 252.7 kcal/mol
Entropy at 298.15 K (vibrations below 60 cm^-1 counted as 60): 651.7 J/(mol K)
Rotational constants (GHz): 0.401, 0.106, 0.098